## Computed acidities (gas phase, 298.15 K, ±2 kJ/mol)

### COC(N)C(=O)NCC#N

ion formed	atom	deprotonation enthalpy (kJ/mol)
COC(N)C(=O)[N-]CC#N	N	1428.8
COC(N)C(=O)N[CH-]C#N	C	1508.0
COC([NH-])C(=O)NCC#N	N	1529.3
CO[C-](N)C(=O)NCC#N	C	1531.9

### O=C(O)C(CO)CC1CO1

ion formed	atom	deprotonation enthalpy (kJ/mol)
O=C([O-])C(CO)CC1CO1	O	1395.7
O=C(O)[C-](CO)CC1CO1	C	1493.9

### CCC1CNC(NO)C1

ion formed	atom	deprotonation enthalpy (kJ/mol)
CCC1CNC(N[O-])C1	O	1549.8
CCC1C[N-]C(NO)C1	N	1565.2
CCC1CNC([N-]O)C1	N	1597.5

### C=COC(C=Cc1ccc(N)cc1)N(C)C

ion formed	atom	deprotonation enthalpy (kJ/mol)
C=COC(C=Cc1ccc([NH-])cc1)N(C)C	N	1499.0

### O=C=C(CF)CB(O)O

ion formed	atom	deprotonation enthalpy (kJ/mol)
O=C=C(CF)CB([O-])O	O	1466.9